# Tautomeric equilibria (computed, gas phase, 298.15 K, ±2 kJ/mol)

tautomer A: tautomer B, ΔH (A to B) (kJ/mol), ΔG (A to B) (kJ/mol), B at equilibrium (%)
CCC=C(O)CN: CCCC(O)=CN, -1, -3, 78
CCC=C(O)CN: CCCC(=O)CN, -38, -41, >99
CCC=C(O)CN: CCCC(O)C=N, -6, -5, 88
CCC=C(O)Cc1ccccc1: CCCC(=O)Cc1ccccc1, -46, -45, >99
CCC=C(O)Cc1ccccc1: CCCC(O)=Cc1ccccc1, -14, -12, >99
CN(C)C=C(O)Cc1ccncc1: CN(C)CC(O)=Cc1ccncc1, -12, -8, 97
CN(C)C=C(O)Cc1ccncc1: CN(C)CC(=O)Cc1ccncc1, -25, -25, >99
CN(C)C=C(O)Cc1ccncc1: CN(C)C=C(O)C=C1C=CNC=C1, 65, 64, <1
CN(C)C=C(O)Cc1ccncc1: CN(C)CC(=O)C=C1C=CNC=C1, 24, 25, <1
COC(=O)C=C(O)CNC(C)=O: COC(=O)CC(O)=CNC(C)=O, 21, 20, <1
COC(=O)C=C(O)CNC(C)=O: COC(O)=CC(O)=CN=C(C)O, 139, 141, <1
COC(=O)C=C(O)CNC(C)=O: COC(=O)CC(=O)CNC(C)=O, 1, -1, 65
COC(=O)C=C(O)CNC(C)=O: COC(=O)CC(=O)CN=C(C)O, 59, 60, <1